Proton affinities (computed, isolated molecules, 298.15 K, from a machine-learned potential, ±0.02 eV):

O=C(O)C1CCNO1:

ion formed: atom, proton affinity (eV)
- O=C(O)C1CC[NH2+]O1: N, 9.419
- O=C(O)C1CCN[OH+]1: O, 8.530

O=C(O)C1CCSCS1:

- O=C(O)C1CC[SH+]CS1: S, 8.748
- OC(=[OH+])C1CCSCS1: O, 8.680
- O=C(O)C1CCSC[SH+]1: S, 8.608

O=C(O)C1CNC2CC2C1:

- O=C(O)C1C[NH2+]C2CC2C1: N, 9.984

O=C(O)C1COCC(F)C1:

- OC(=[OH+])C1COCC(F)C1: O, 8.853
- O=C(O)C1C[OH+]CC(F)C1: O, 8.783

O=C(O)C1COCN1:

- O=C(O)C1COC[NH2+]1: N, 9.368
- OC(=[OH+])C1COCN1: O, 8.488
- O=C(O)C1C[OH+]CN1: O, 8.472

O=C(O)C1COCOC1CNC1(C=Nc2ncsn2)CCCC1:

- O=C(O)C1COCOC1C[NH2+]C1(C=Nc2ncsn2)CCCC1: N, 10.289
- O=C(O)C1COCOC1CNC1(C=[NH+]c2ncsn2)CCCC1: N, 10.177
- O=C(O)C1COCOC1CNC1(C=Nc2ncs[nH+]2)CCCC1: N, 9.865
- O=C(O)C1COCOC1CNC1(C=Nc2nsc[nH+]2)CCCC1: N, 9.790

O=C(O)C1CSCO1:

- O=C(O)C1C[SH+]CO1: S, 8.524
- OC(=[OH+])C1CSCO1: O, 8.510
- O=C(O)C1CSC[OH+]1: O, 8.403
- O=C([OH2+])C1CSCO1: O, 7.657